Isomers, computed (isolated molecules, 298.15 K, ±0.3 kcal/mol)

C10H8F4O

isomer	enthalpy above the lowest of these (kcal/mol)
FC[C@@H]1O[C@H]1c1ccc(C(F)(F)F)cc1	0.0
FC[C@@H]1O[C@@H]1c1ccc(C(F)(F)F)cc1	0.9

C12H20BrN3O2

isomer	enthalpy above the lowest of these (kcal/mol)
CC(=O)N/C(Br)=C/C(=N/O)[C@@H]1CCCN(C)[C@H]1C	4.5
CC(=O)N/C(Br)=C/C(=N/O)[C@@H]1CCCN(C)[C@@H]1C	3.6
CC(=O)N/C(Br)=C/C(=N\O)[C@@H]1CCCN(C)[C@H]1C	4.2
CC(=O)N/C(Br)=C\C(=N/O)[C@@H]1CCCN(C)[C@@H]1C	0.0